A relaxed molecule, calculated positions (Å). Atoms in the order of the SMILES, hydrogens last

C/C(=C\c1ccc(Cl)cc1)[N+](=O)[O-]

Double bonds: C2=C3, N11=O12
Aromatic bonds: C4:C5, C4:C10, C5:C6, C6:C7, C7:C9, C9:C10

atom x y z
C1 -1.914 1.322 0.887
C2 -1.023 0.418 1.664
C3 0.037 -0.291 1.258
C4 0.541 -0.403 -0.113
C5 -0.295 -0.461 -1.232
C6 0.233 -0.581 -2.511
C7 1.610 -0.642 -2.674
Cl8 2.272 -0.787 -4.263
C9 2.464 -0.607 -1.578
C10 1.923 -0.501 -0.306
N11 -1.352 0.326 3.103
O12 -2.374 0.896 3.461
O13 -0.616 -0.304 3.847
H14 -2.074 2.247 1.435
H15 -1.456 1.549 -0.071
H16 -2.892 0.874 0.718
H17 0.586 -0.817 2.027
H18 -1.368 -0.445 -1.106
H19 -0.415 -0.637 -3.373
H20 3.531 -0.670 -1.725
H21 2.581 -0.485 0.552